Calculated reaction enthalpies from bond strengths (gas phase, 298.15 K, bond dissociation enthalpies in kcal/mol, from a machine-learned potential, ±0.6 kcal/mol):

C1=CC2C(=C1)C=CC2Oc1ccccc1 + ClCl -> Cl + ClC1(Oc2ccccc2)C=CC2=CC=CC21; broken H-C in C1=CC2C(=C1)C=CC2Oc1ccccc1 79.6, Cl-Cl in ClCl 57.8; formed H-Cl in Cl 103.0, C-Cl in ClC1(Oc2ccccc2)C=CC2=CC=CC21 64.7; ΔH 137.4 - 167.7 = -30.3 kcal/mol